**Bond strengths (computed, gas phase, 298.15 K, from a machine-learned potential, ±2 kJ/mol)**

CC(=O)ON=Cc1ccncc1

bond: radicals formed, bond dissociation enthalpy (kJ/mol)
N-O: CC([O])=O + [N]=Cc1ccncc1, 217
C-O: C[C]=O + [O]N=Cc1ccncc1, 299
C-C: [CH3] + O=[C]ON=Cc1ccncc1, 389
C-H: [CH2]C(=O)ON=Cc1ccncc1 + [H], 412
C-H: CC(=O)ON=[C]c1ccncc1 + [H], 440
C-H: CC(=O)ON=Cc1c[c]ncc1 + [H], 450
C-C: [CH]=NOC(C)=O + [c]1ccncc1, 463
C-H: CC(=O)ON=Cc1[c]cncc1 + [H], 475

COC(=O)c1nccc(O)n1

C-O: [CH3] + [O]C(=O)c1nccc(O)n1, 362
C-C: CO[C]=O + Oc1ccn[c]n1, 410
C-O: C[O] + O=[C]c1nccc(O)n1, 414
C-H: [CH2]OC(=O)c1nccc(O)n1 + [H], 415
O-H: COC(=O)c1nccc([O])n1 + [H], 441
C-H: COC(=O)c1n[c]cc(O)n1 + [H], 453
C-H: COC(=O)c1nc[c]c(O)n1 + [H], 486
C-O: COC(=O)c1n[c]ccn1 + [OH], 488

Sc1ccc2ccc(Cc3ccccc3)cc2n1

C-H: Sc1ccc2ccc([CH]c3ccccc3)cc2n1 + [H], 351
C-S: [SH] + [c]1ccc2ccc(Cc3ccccc3)cc2n1, 354
S-H: [S]c1ccc2ccc(Cc3ccccc3)cc2n1 + [H], 363
C-C: [CH2]c1ccc2ccc(S)nc2c1 + [c]1ccccc1, 378
C-C: Sc1ccc2cc[c]cc2n1 + [CH2]c1ccccc1, 382
C-H: Sc1ccc2ccc(Cc3c[c]ccc3)cc2n1 + [H], 471
C-H: Sc1c[c]c2ccc(Cc3ccccc3)cc2n1 + [H], 471
C-H: Sc1ccc2ccc(Cc3[c]cccc3)cc2n1 + [H], 471
C-H: Sc1ccc2[c]cc(Cc3ccccc3)cc2n1 + [H], 472
C-H: Sc1ccc2ccc(Cc3cc[c]cc3)cc2n1 + [H], 472
C-H: Sc1ccc2c[c]c(Cc3ccccc3)cc2n1 + [H], 475
C-H: Sc1[c]cc2ccc(Cc3ccccc3)cc2n1 + [H], 475
C-H: Sc1ccc2ccc(Cc3ccccc3)[c]c2n1 + [H], 481

CN=C(Cc1ccc(C#N)cc1)OC

C-O: CN=C([O])Cc1ccc(C#N)cc1 + [CH3], 301
C-N: [CH3] + COC(=[N])Cc1ccc(C#N)cc1, 331
C-C: CN=[C]OC + [CH2]c1ccc(C#N)cc1, 336
C-H: CN=C([CH]c1ccc(C#N)cc1)OC + [H], 355
C-H: [CH2]N=C(Cc1ccc(C#N)cc1)OC + [H], 374
C-O: CN=[C]Cc1ccc(C#N)cc1 + C[O], 400
C-C: [CH2]C(=NC)OC + N#Cc1cc[c]cc1, 403
C-H: [CH2]OC(Cc1ccc(C#N)cc1)=NC + [H], 414
C-H: CN=C(Cc1[c]cc(C#N)cc1)OC + [H], 474
C-H: CN=C(Cc1c[c]c(C#N)cc1)OC + [H], 479
C-C: CN=C(Cc1cc[c]cc1)OC + [C]#N, 561

CC(=O)C1CCN(S(C)(=O)=O)CC1

N-S: CC(=O)C1CC[N]CC1 + C[S](=O)=O, 304
C-S: CC(=O)C1CCN([S](=O)=O)CC1 + [CH3], 308
C-C: C[C]=O + CS(=O)(=O)N1CC[CH]CC1, 343
C-C: [CH3] + CS(=O)(=O)N1CCC([C]=O)CC1, 352
C-H: CC(=O)[C]1CCN(S(C)(=O)=O)CC1 + [H], 374
C-H: CC(=O)C1C[CH]N(S(C)(=O)=O)CC1 + [H], 396
C-H: [CH2]C(=O)C1CCN(S(C)(=O)=O)CC1 + [H], 402
C-H: CC(=O)C1[CH]CN(S(C)(=O)=O)CC1 + [H], 424
C-H: [CH2]S(=O)(=O)N1CCC(C(C)=O)CC1 + [H], 433

O=[N+]([O-])C1CNCS1

C-N: O=[N+][O-] + [CH]1CNCS1, 226
C-H: O=[N+]([O-])[C]1CNCS1 + [H], 372
C-H: O=[N+]([O-])C1CN[CH]S1 + [H], 388
C-H: O=[N+]([O-])C1[CH]NCS1 + [H], 393
N-H: O=[N+]([O-])C1C[N]CS1 + [H], 403